**Bond lengths and angles (computed, gas phase, atoms numbered as in the SMILES, hydrogens last)**

CO[C@@H]1C[C@H](OC(F)(F)F)[C@@H](C=O)[C@H](OC)C1:

| bond | length (Å) |
| --- | --- |
| C1-O2 | 1.412 |
| O2-C3 | 1.412 |
| C3-C4 | 1.525 |
| C4-C5 | 1.518 |
| C5-O6 | 1.450 |
| O6-C7 | 1.338 |
| C7-F8 | 1.342 |
| C7-F9 | 1.334 |
| C7-F10 | 1.321 |
| C5-C11 | 1.518 |
| C11-C12 | 1.518 |
| C12=O13 | 1.207 |
| C11-C14 | 1.527 |
| C14-O15 | 1.415 |
| O15-C16 | 1.413 |
| C14-C17 | 1.520 |
| C17-C3 | 1.517 |

| angle | value (degrees) |
| --- | --- |
| C1-O2-C3 | 113.7 |
| O2-C3-C4 | 112.2 |
| O2-C3-C17 | 107.0 |
| C4-C3-C17 | 110.4 |
| C3-C4-C5 | 110.6 |
| C4-C5-O6 | 109.8 |
| C4-C5-C11 | 111.9 |
| O6-C5-C11 | 106.0 |
| C5-O6-C7 | 116.0 |
| O6-C7-F8 | 112.7 |
| O6-C7-F9 | 112.8 |
| O6-C7-F10 | 108.3 |
| F8-C7-F9 | 106.3 |
| F8-C7-F10 | 108.2 |

CO[C@@H]1C[C@H](OC(F)(F)F)[C@H](C=O)[C@H](OC)C1:

| bond | length (Å) |
| --- | --- |
| C1-O2 | 1.412 |
| O2-C3 | 1.411 |
| C3-C4 | 1.517 |
| C4-C5 | 1.515 |
| C5-O6 | 1.447 |
| O6-C7 | 1.336 |
| C7-F8 | 1.340 |
| C7-F9 | 1.318 |
| C7-F10 | 1.340 |
| C5-C11 | 1.527 |
| C11-C12 | 1.513 |
| C12=O13 | 1.206 |
| C11-C14 | 1.542 |
| C14-O15 | 1.408 |
| O15-C16 | 1.416 |
| C14-C17 | 1.519 |
| C17-C3 | 1.523 |

| angle | value (degrees) |
| --- | --- |
| C1-O2-C3 | 113.5 |
| O2-C3-C4 | 106.5 |
| O2-C3-C17 | 112.5 |
| C4-C3-C17 | 110.4 |
| C3-C4-C5 | 110.6 |
| C4-C5-O6 | 107.2 |
| C4-C5-C11 | 114.0 |
| O6-C5-C11 | 109.1 |
| C5-O6-C7 | 115.6 |
| O6-C7-F8 | 112.3 |
| O6-C7-F9 | 108.6 |
| O6-C7-F10 | 112.7 |
| F8-C7-F9 | 108.3 |
| F8-C7-F10 | 106.2 |

NC(=O)N1CCCC[C@@H]1/C=N/c1cc2cccc(CO)c2s1:

| bond | length (Å) |
| --- | --- |
| N1-C2 | 1.381 |
| C2=O3 | 1.219 |
| C2-N4 | 1.382 |
| N4-C5 | 1.460 |
| C5-C6 | 1.517 |
| C6-C7 | 1.522 |
| C7-C8 | 1.523 |
| C8-C9 | 1.530 |
| C9-C10 | 1.504 |
| C10=N11 | 1.279 |
| N11-C12 | 1.388 |
| C12:C13 | 1.359 |
| C13:C14 | 1.432 |
| C14:C15 | 1.402 |
| C15:C16 | 1.382 |
| C16:C17 | 1.403 |
| C17:C18 | 1.385 |
| C18-C19 | 1.500 |
| C19-O20 | 1.414 |
| C18:C21 | 1.398 |
| C21:S22 | 1.739 |
| C9-N4 | 1.460 |
| S22:C12 | 1.760 |
| C21:C14 | 1.405 |

| angle | value (degrees) |
| --- | --- |
| N1-C2-O3 | 121.9 |
| N1-C2-N4 | 115.8 |
| O3-C2-N4 | 122.2 |
| C2-N4-C5 | 117.0 |
| C2-N4-C9 | 121.4 |
| C5-N4-C9 | 118.4 |
| N4-C5-C6 | 111.2 |
| C5-C6-C7 | 110.2 |
| C6-C7-C8 | 109.3 |
| C7-C8-C9 | 113.2 |
| C8-C9-C10 | 112.8 |
| C8-C9-N4 | 110.8 |
| C10-C9-N4 | 110.2 |
| C9-C10-N11 | 119.4 |

NC(=O)N1CCCC[C@@H]1/C=N\c1cc2cccc(CO)c2s1:

| bond | length (Å) |
| --- | --- |
| N1-C2 | 1.378 |
| C2=O3 | 1.219 |
| C2-N4 | 1.388 |
| N4-C5 | 1.468 |
| C5-C6 | 1.516 |
| C6-C7 | 1.519 |
| C7-C8 | 1.519 |
| C8-C9 | 1.532 |
| C9-C10 | 1.508 |
| C10=N11 | 1.272 |
| N11-C12 | 1.397 |
| C12:C13 | 1.359 |
| C13:C14 | 1.435 |
| C14:C15 | 1.402 |
| C15:C16 | 1.383 |
| C16:C17 | 1.402 |
| C17:C18 | 1.387 |
| C18-C19 | 1.507 |
| C19-O20 | 1.413 |
| C18:C21 | 1.398 |
| C21:S22 | 1.739 |
| C9-N4 | 1.468 |
| S22:C12 | 1.745 |
| C21:C14 | 1.408 |

| angle | value (degrees) |
| --- | --- |
| N1-C2-O3 | 121.4 |
| N1-C2-N4 | 116.1 |
| O3-C2-N4 | 122.4 |
| C2-N4-C5 | 117.5 |
| C2-N4-C9 | 113.3 |
| C5-N4-C9 | 114.9 |
| N4-C5-C6 | 111.8 |
| C5-C6-C7 | 110.2 |
| C6-C7-C8 | 109.0 |
| C7-C8-C9 | 112.4 |
| C8-C9-C10 | 105.9 |
| C8-C9-N4 | 110.8 |
| C10-C9-N4 | 110.3 |
| C9-C10-N11 | 127.5 |

C=C[C@@H](S)O/C=C/O:

| bond | length (Å) |
| --- | --- |
| C1=C2 | 1.330 |
| C2-C3 | 1.490 |
| C3-S4 | 1.830 |
| C3-O5 | 1.413 |
| O5-C6 | 1.378 |
| C6=C7 | 1.331 |
| C7-O8 | 1.363 |

| angle | value (degrees) |
| --- | --- |
| C1-C2-C3 | 123.3 |
| C2-C3-S4 | 111.4 |
| C2-C3-O5 | 107.2 |
| S4-C3-O5 | 112.8 |
| C3-O5-C6 | 114.1 |
| O5-C6-C7 | 119.5 |
| C6-C7-O8 | 125.3 |

C=C[C@@H](S)O/C=C\O:

| bond | length (Å) |
| --- | --- |
| C1=C2 | 1.331 |
| C2-C3 | 1.493 |
| C3-S4 | 1.828 |
| C3-O5 | 1.408 |
| O5-C6 | 1.381 |
| C6=C7 | 1.332 |
| C7-O8 | 1.357 |

| angle | value (degrees) |
| --- | --- |
| C1-C2-C3 | 124.4 |
| C2-C3-S4 | 110.2 |
| C2-C3-O5 | 109.4 |
| S4-C3-O5 | 113.3 |
| C3-O5-C6 | 114.6 |
| O5-C6-C7 | 118.1 |
| C6-C7-O8 | 124.0 |